## Electron affinities of radicals (calculated, isolated molecules, 298.15 K, ±1.8 kJ/mol)

radical: anion, electron affinity (kJ/mol)
CC[C]1CC1=O: CC[C-]1CC1=O, 175.0
[S]c1cncnn1: [S-]c1cncnn1, 312.3